Computed geometry (isolated molecules, Å, at the energy minimum):

38
C16H15N3O3S
C -0.131 -0.741 0.793
H -1.836 -0.890 2.842
H 2.867 -1.690 -1.640
C -1.527 -1.320 -1.090
C -3.457 1.849 1.237
H -0.375 2.679 1.213
C 2.291 -0.531 0.520
C 2.413 -0.128 1.826
C -1.977 2.796 -0.174
H -2.507 -1.471 -1.520
H 3.509 -2.304 -4.893
H 3.953 -0.695 -4.336
H 3.383 0.132 2.223
H 4.217 -2.091 -3.278
H -4.352 1.448 1.679
O 1.219 -1.219 -4.267
H -4.057 2.539 -0.799
H -1.457 3.271 -0.986
C 0.863 -1.287 -1.383
C -2.226 1.915 1.852
C 0.041 -0.352 2.154
O -0.587 2.051 3.787
S -1.693 1.258 3.360
H -0.498 -1.791 -2.934
C -0.392 -1.500 -1.903
H 3.178 -0.554 -0.096
H -2.302 -0.821 0.819
C -1.410 -0.966 0.228
N -1.334 2.485 0.985
H 1.370 0.242 3.693
O -2.839 1.020 4.167
C 1.283 -0.056 2.659
C 2.145 -1.441 -3.515
C 1.026 -0.866 -0.026
C 3.552 -1.657 -4.022
C -3.296 2.414 -0.050
N -1.083 -0.241 3.022
N 2.026 -1.488 -2.148

Structure: CC(=O)Nc1cccc2c(NS(=O)(=O)c3ccc[nH]3)cccc12

47
C20H24N2O
H 0.754 1.912 1.456
H 0.507 3.143 -0.531
C 3.740 -1.255 0.322
N -3.693 -2.529 -1.231
C 0.782 2.095 -0.683
H -2.500 -1.426 3.259
H 4.150 1.577 -0.689
C 3.873 1.345 0.340
H 2.172 1.044 -1.996
N -0.295 -0.733 1.414
C 3.179 0.010 0.429
H -3.107 -2.800 -0.448
H -0.543 0.223 1.595
H -1.623 -1.598 -2.249
H 1.179 2.262 -2.795
C -2.542 -1.097 2.221
H -2.608 -0.012 2.196
C -1.319 -1.632 1.513
H 3.328 -3.358 0.428
H -4.674 -0.868 -0.275
C 1.448 1.644 0.653
C -2.842 0.976 -0.444
H 2.966 2.443 1.960
C 1.819 0.176 0.687
H 0.412 -0.231 -2.103
H -4.519 -3.111 -1.217
H -4.654 -0.876 -2.030
H -3.429 -1.528 1.765
C 2.917 -2.361 0.508
C -4.057 -1.120 -1.147
H 2.533 2.756 -1.783
C 1.016 -0.941 0.952
C -0.497 0.126 -1.640
H -1.719 2.692 0.185
C 2.815 2.322 0.888
H 2.868 3.311 0.433
H 4.794 -1.380 0.115
H 0.956 -3.081 1.018
H -3.756 1.314 0.029
C -1.691 1.751 -0.353
C -1.645 -0.651 -1.729
O -1.263 -2.786 1.125
C -2.827 -0.248 -1.113
C 1.727 2.032 -1.882
H 4.788 1.361 0.931
C 1.573 -2.217 0.840
C -0.492 1.324 -0.926

Structure: CC(=O)Nc1cccc2c1[C@H]([C@@H](C)c1ccc(CN)cc1)CC2

23
C10H11NO
C -2.109 1.307 -1.485
C 3.361 -1.834 0.606
H -2.969 1.801 -1.914
H -3.586 0.604 1.328
O 2.647 -1.105 -1.557
H 4.365 -1.792 0.198
H 1.216 -0.759 1.217
C 0.091 0.249 -1.764
H -1.606 -0.538 2.264
N 1.289 -0.653 0.220
H 0.888 -0.050 -2.422
H 3.344 -1.371 1.591
H -2.800 2.176 1.577
H -0.820 1.035 2.519
C 2.420 -1.161 -0.365
C -2.656 1.158 1.218
C -1.979 1.033 -0.134
C -1.038 0.894 -2.279
C 0.199 -0.016 -0.392
H 3.074 -2.880 0.710
C -1.394 0.432 1.816
C -0.869 0.397 0.392
H -1.068 1.074 -3.345

Structure: CC(=O)Nc1cccc2c1CC2

26
C11H13NO
C 0.497 0.418 -0.252
C 0.985 2.671 -0.844
H 0.489 2.815 -1.804
O -1.988 -2.876 0.976
H 2.989 2.021 -0.278
C -2.203 -1.696 1.168
C 1.727 0.408 -0.899
H 0.245 2.056 1.121
H -3.771 -0.252 1.602
H -3.116 -1.110 3.002
C 0.427 -1.985 -0.336
C 1.656 -1.975 -0.992
H 2.093 -2.920 -1.284
H 2.721 1.992 -2.016
H -0.077 -2.912 -0.122
C 0.070 1.829 0.065
H -1.680 0.247 0.958
H -4.183 -1.959 1.882
H 1.200 3.654 -0.429
C 2.323 -0.788 -1.276
H 3.278 -0.800 -1.782
H -0.986 2.021 -0.140
C -3.399 -1.212 1.954
C 2.245 1.815 -1.052
N -1.385 -0.686 0.730
C -0.159 -0.777 0.049

Structure: CC(=O)Nc1cccc2c1CCC2

28
C11H14N2O
N -0.856 -2.473 -1.407
N 0.613 1.507 0.892
C -1.548 -0.030 -0.036
C -2.133 -1.832 -1.655
C -2.555 -1.122 -0.384
H -3.549 -0.693 -0.499
H -2.855 -2.598 -1.930
H 1.284 4.473 2.008
H -2.596 -1.858 0.419
C 1.425 2.411 1.526
H 3.551 -1.635 -0.685
C -0.117 -0.475 -0.236
C 0.953 0.297 0.256
C 0.680 3.580 2.132
C 2.275 -0.112 0.102
C 0.172 -1.664 -0.914
H -1.705 0.266 1.005
H -1.749 0.855 -0.650
H -2.076 -1.106 -2.478
C 2.528 -1.308 -0.561
H -0.362 1.743 0.884
C 1.499 -2.078 -1.069
H -0.302 3.739 1.691
O 2.630 2.301 1.632
H 3.073 0.494 0.493
H -0.546 -3.075 -2.152
H 0.560 3.399 3.199
H 1.707 -3.008 -1.583

Structure: CC(=O)Nc1cccc2c1CCCN2

27
C12H9F3N2O
H -1.742 1.520 2.289
C 2.711 -0.229 0.034
H 3.679 -0.035 0.472
C 1.584 0.980 1.871
C 0.329 -0.785 -1.155
C -3.398 0.495 0.411
N 1.420 -1.230 -1.729
F 4.937 -1.172 -1.205
F 3.901 -0.948 -3.080
H 0.433 1.971 3.359
H -0.585 -1.056 -1.671
C 2.598 -0.938 -1.127
O -3.661 1.024 1.469
C -0.908 0.461 0.646
H -4.245 -0.827 -1.086
C -0.836 1.165 1.830
H 2.539 1.179 2.336
F 3.755 -2.794 -1.987
C 1.538 0.251 0.663
C 3.805 -1.468 -1.855
H -5.413 0.067 -0.088
C 0.413 1.416 2.432
C 0.295 -0.024 0.043
N -2.119 0.199 -0.006
H -4.514 0.897 -1.362
C -4.458 0.122 -0.598
H -2.058 -0.240 -0.905

Structure: CC(=O)Nc1cccc2cc(C(F)(F)F)ncc12